Calculated enthalpies of isomers of C6H7N3O (isolated molecules, 298.15 K, ±1.9 kJ/mol):

isomer: enthalpy above the lowest of these (kJ/mol)
NC(=O)c1cccnc1N: 0
NCc1ccnc(C=O)n1: 151